Geometry and vibrations of C=CCC(=O)O[C@H](C=C)[Si](C)(C)C, C10H18O2Si, calculated (isolated molecules, Å, at the energy minimum):

31
C=CCC(=O)O[C@H](C=C)[Si](C)(C)C C10H18O2Si
C -2.7080 -2.9204 -0.1710
C -1.7357 -2.8121 -1.0733
C -0.2756 -2.9350 -0.7446
C 0.4203 -1.6410 -1.0924
O 0.6060 -1.2575 -2.2197
O 0.7562 -0.9574 0.0119
C 1.3455 0.3525 -0.1914
C 2.4887 0.5304 0.7447
C 2.8215 -0.2854 1.7448
Si -0.0347 1.6447 0.0735
C -1.3974 1.2905 -1.1466
C 0.7063 3.3338 -0.2151
C -0.6590 1.4705 1.8197
H -2.4893 -3.1207 0.8696
H -3.7456 -2.8156 -0.4520
H -1.9723 -2.6039 -2.1099
H -0.1370 -3.1674 0.3083
H 0.1803 -3.7155 -1.3540
H 1.6965 0.4129 -1.2241
H 3.0646 1.4345 0.5775
H 3.6646 -0.0595 2.3802
H 2.2680 -1.1922 1.9382
H -2.1950 2.0298 -1.0530
H -1.0291 1.3115 -2.1724
H -1.8346 0.3064 -0.9691
H 1.1419 3.4093 -1.2126
H -0.0571 4.1083 -0.1283
H 1.4872 3.5558 0.5133
H -1.4581 2.1862 2.0193
H 0.1376 1.6387 2.5448
H -1.0566 0.4680 1.9834

Frequencies (harmonic, cm-1): 16, 34, 37, 56, 81, 92, 118, 144, 156, 161, 178, 188, 190, 208, 220, 226, 255, 327, 344, 398, 420, 548, 578, 613, 642, 652, 683, 701, 705, 726, 769, 780, 814, 867, 868, 883, 916, 926, 931, 941, 967, 977, 1020, 1024, 1026, 1112, 1126, 1202, 1207, 1279, 1288, 1291, 1298, 1319, 1320, 1333, 1361, 1451, 1454, 1457, 1460, 1461, 1467, 1471, 1478, 1478, 1686, 1693, 1784, 3027, 3028, 3030, 3056, 3065, 3107, 3110, 3112, 3114, 3119, 3119, 3133, 3145, 3149, 3163, 3170, 3240, 3253
Zero-point energy: 161.6 kcal/mol
Entropy at 298.15 K (vibrations below 60 cm^-1 counted as 60): 564.2 J/(mol K)
Rotational constants (GHz): 0.900, 0.481, 0.410